Computed bonds broken and formed (isolated molecules, 298.15 K, bond dissociation enthalpies in kJ/mol, from a machine-learned potential, ±2 kJ/mol):

C=CS(=O)(=O)CCO + [H][H] -> C=CS(C)(=O)=O + CO; broken C-C in C=CS(=O)(=O)CCO 382.2, H-H in [H][H] 435.4; formed C-H in C=CS(C)(=O)=O 436.3, C-H in CO 401.6; ΔH 817.6 - 837.9 = -20.3 kJ/mol

O=C(CCO)Cc1ccc(Cl)cc1 + CCl -> C + O=C(CCO)C(Cl)c1ccc(Cl)cc1; broken H-C in O=C(CCO)Cc1ccc(Cl)cc1 348.4, C-Cl in CCl 349.7; formed H-C in C 438.0, C-Cl in O=C(CCO)C(Cl)c1ccc(Cl)cc1 269.8; ΔH 698.1 - 707.8 = -9.7 kJ/mol

CN(C)CF + Cl -> CN(CF)CCl + [H][H]; broken C-H in CN(C)CF 394.9, Cl-H in Cl 431.1; formed C-Cl in CN(CF)CCl 335.2, H-H in [H][H] 435.4; ΔH 826.0 - 770.6 = 55.4 kJ/mol

O=CCOC(=O)C(O)c1ccccc1 + ClCl -> Cl + O=CCOC(=O)C(O)c1ccccc1Cl; broken H-C in O=CCOC(=O)C(O)c1ccccc1 473.1, Cl-Cl in ClCl 242.0; formed H-Cl in Cl 431.1, C-Cl in O=CCOC(=O)C(O)c1ccccc1Cl 404.1; ΔH 715.1 - 835.2 = -120.1 kJ/mol